Calculated enthalpies of isomers (isolated molecules, 298.15 K)

C7H13NO (±0.19 kcal/mol):

| isomer | ΔH relative to the lowest isomer listed (kcal/mol) |
| --- | --- |
| CN(C)[C@@H]1C[C@@H]1[C@@H]1CO1 | 1.1 |
| CN(C)[C@@H]1C[C@H]1[C@@H]1CO1 | 0.1 |
| CN(C)[C@@H]1C[C@H]1[C@H]1CO1 | 0.0 |
| CN(C)[C@@H]1C[C@@H]1[C@H]1CO1 | 0.1 |

C6H11NO2S (±0.5 kcal/mol):

| isomer | ΔH relative to the lowest isomer listed (kcal/mol) |
| --- | --- |
| C=C[C@@H](NC(C)=O)[S@@](C)=O | 4.2 |
| C=C[C@@H](OC(=O)CN)SC | 0.0 |

C2H5BrFNO2S (±0.4 kcal/mol):

| isomer | ΔH relative to the lowest isomer listed (kcal/mol) |
| --- | --- |
| O=S(=O)(CF)NCBr | 5.7 |
| O=S(=O)(CBr)NCF | 0.0 |

C11H13BO2 (±0.6 kcal/mol):

| isomer | ΔH relative to the lowest isomer listed (kcal/mol) |
| --- | --- |
| OB(O)/C=C(\c1ccccc1)C1CC1 | 0.0 |
| OB(O)[C@@H]1C=C(Cc2ccccc2)C1 | 3.5 |
| Cc1ccc([C@@H]2[C@H]3[C@@H](B(O)O)[C@@H]23)cc1 | 19.4 |

C9H9F3 (±0.2 kcal/mol):

| isomer | ΔH relative to the lowest isomer listed (kcal/mol) |
| --- | --- |
| C=C/C=C/C=C\C=C/C(F)(F)F | 4.7 |
| C=C/C=C/C=C/C=C\C(F)(F)F | 2.6 |
| C=C/C=C/C=C/C=C/C(F)(F)F | 0.0 |
| C=C/C=C/C=C\C=C\C(F)(F)F | 1.6 |

C12H13Cl (±0.2 kcal/mol):

| isomer | ΔH relative to the lowest isomer listed (kcal/mol) |
| --- | --- |
| Clc1cccc(/C=C/C2CCC2)c1 | 0.0 |
| Clc1cccc(/C=C\C2CCC2)c1 | 1.8 |

C10H12F3N (±0.6 kcal/mol):

| isomer | ΔH relative to the lowest isomer listed (kcal/mol) |
| --- | --- |
| CC(C)(C)c1cc(C(F)(F)F)ccn1 | 0.0 |
| CC(C)(C)c1cccnc1C(F)(F)F | 11.7 |
| CC(C)(C)c1ncccc1C(F)(F)F | 8.5 |

C8H8O3 (±0.5 kcal/mol):

| isomer | ΔH relative to the lowest isomer listed (kcal/mol) |
| --- | --- |
| O=C(/C=C/CO)c1ccco1 | 2.6 |
| CC#CC(=C=O)CC(=O)OC | 23.5 |
| COC(=C=O)Cc1ccco1 | 27.9 |
| O[C@@H]1O[C@@H]1Oc1ccccc1 | 0.0 |
| C#CCCC(=C=O)C(=O)OC | 20.4 |
| C#C/C=C/OCC(=C)C(=O)O | 29.7 |
| O=C/C=C/[C@@H](O)c1ccco1 | 6.9 |
| C#CC(O)(O)Cc1ccco1 | 24.0 |
| c1ccc([C@@H]2COOO2)cc1 | 88.8 |
| C#CCC(=C=O)COC(C)=O | 24.6 |
| C#CCC(=O)/C=C\[C@@H](O)C=O | 34.5 |
| C#CCC(=O)O[C@@H](C=C)C=O | 30.0 |